# Computed reaction enthalpies from bond strengths (isolated molecules, 298.15 K, bond dissociation enthalpies in kcal/mol, ±0.5 kcal/mol)

O=C(O)NC(=S)NC1CO1 + O → OC1CO1 + NC(=S)NC(=O)O
Broken: C-N in O=C(O)NC(=S)NC1CO1 90.1, O-H in O 118.6
Formed: C-O in OC1CO1 105.5, N-H in NC(=S)NC(=O)O 99.6
ΔH = 208.7 - 205.1 = 3.6 kcal/mol